## Computed bond strengths (gas phase, 298.15 K, ±0.5 kcal/mol)

### CC(C)C(=O)CCC=O

bond	radicals formed	bond dissociation enthalpy (kcal/mol)
C-H	[CH2]C(C)C(=O)CCC=O + hydrogen atom ([H])	102.2
C-H	CC(C)C(=O)[CH]CC=O + hydrogen atom ([H])	93.7
C-H	CC(C)C(=O)C[CH]C=O + hydrogen atom ([H])	92.4
C-H	CC(C)C(=O)CC[C]=O + hydrogen atom ([H])	90.2
C-H	C[C](C)C(=O)CCC=O + hydrogen atom ([H])	88.6
C-C	[CH2]CC(=O)C(C)C + formyl radical ([CH]=O)	85.5
C-C	CC(C)[C]=O + [CH2]CC=O	85.1
C-C	isopropyl radical (C[CH]C) + O=[C]CCC=O	83.6
C-C	methyl radical ([CH3]) + C[CH]C(=O)CCC=O	80.6
C-C	[CH2]C(=O)C(C)C + [CH2]C=O	79.1

### C#CCC(=O)C=CCC(N)=O

bond	radicals formed	bond dissociation enthalpy (kcal/mol)
C-H	[C]#CCC(=O)C=CCC(N)=O + hydrogen atom ([H])	133.9
C-C	[C]#C + [CH2]C(=O)C=CCC(N)=O	117.1
N-H	C#CCC(=O)C=CCC([NH])=O + hydrogen atom ([H])	114.0
C-H	C#CCC(=O)[C]=CCC(N)=O + hydrogen atom ([H])	109.1
C-H	C#CCC(=O)C=[C]CC(N)=O + hydrogen atom ([H])	107.3
C-N	C#CCC(=O)C=CC[C]=O + amino radical ([NH2])	100.7
C-C	[CH]=CC(=O)CC#C + [CH2]C(N)=O	99.8
C-C	C#CC[C]=O + [CH]=CCC(N)=O	99.3
C-H	C#C[CH]C(=O)C=CCC(N)=O + hydrogen atom ([H])	83.4
C-H	C#CCC(=O)C=C[CH]C(N)=O + hydrogen atom ([H])	82.3
C-C	C#C[CH2] + NC(=O)CC=C[C]=O	72.9
C-C	C#CCC(=O)C=C[CH2] + N[C]=O	70.5